# Electron affinities of radicals, calculated (gas phase, 298.15 K, ±0.5 kcal/mol)

{"radical": "CCOC1=N[N]N=C1S(N)(=O)=O", "anion": "CCOc1n[n-]nc1S(N)(=O)=O", "electron_affinity_kcal_per_mol": 86.4}
{"radical": "CCOc1n[nH]nc1S([NH])(=O)=O", "anion": "CCOc1n[nH]nc1S([NH-])(=O)=O", "electron_affinity_kcal_per_mol": 82.8}